Bonds broken and formed, calculated (isolated molecules, 298.15 K, bond dissociation enthalpies in kJ/mol, from a machine-learned potential, ±2 kJ/mol):

CC(C)(C)c1cnccc1C1CC1 + hydrogen chloride (Cl) -> chloromethane (CCl) + CC(C)c1cnccc1C1CC1; broken C-C in CC(C)(C)c1cnccc1C1CC1 316, Cl-H in hydrogen chloride (Cl) 431; formed C-Cl in chloromethane (CCl) 350, C-H in CC(C)c1cnccc1C1CC1 376; ΔH 747 - 726 = 21 kJ/mol